Bond lengths and angles, computed (gas phase, atoms numbered as in the SMILES, hydrogens last)

CO[SiH3]:

bond: length (Å)
- C1-O2: 1.417
- O2-Si3: 1.635
- C1-H4: 1.092
- C1-H5: 1.092
- C1-H6: 1.086
- Si3-H7: 1.479
- Si3-H8: 1.479
- Si3-H9: 1.469

angle: value (degrees)
- C1-O2-Si3: 120.9

FC[C@H]1C[C@@H]1c1ccc(F)cc1:

bond: length (Å)
- F1-C2: 1.391
- C2-C3: 1.490
- C3-C4: 1.496
- C4-C5: 1.507
- C5-C6: 1.484
- C6:C7: 1.397
- C7:C8: 1.389
- C8:C9: 1.383
- C9-F10: 1.344
- C9:C11: 1.381
- C11:C12: 1.391
- C5-C3: 1.511
- C12:C6: 1.394
- C2-H13: 1.091
- C2-H14: 1.089
- C3-H15: 1.082
- C4-H16: 1.080
- C4-H17: 1.080
- C5-H18: 1.082
- C7-H19: 1.082
- C8-H20: 1.080
- C11-H21: 1.080
- C12-H22: 1.082

angle: value (degrees)
- F1-C2-C3: 110.4
- C2-C3-C4: 118.9
- C2-C3-C5: 118.0
- C4-C3-C5: 60.1
- C3-C4-C5: 60.4
- C4-C5-C6: 121.3
- C4-C5-C3: 59.4
- C6-C5-C3: 120.5
- C5-C6-C7: 122.1
- C5-C6-C12: 119.6
- C7-C6-C12: 118.3
- C6-C7-C8: 121.2
- C7-C8-C9: 118.7
- C8-C9-F10: 118.9